# Bond dissociation enthalpies, computed (isolated molecules, 298.15 K, some bonds left out, machine-learned potential, ±2 kJ/mol)

## c1nc2c(s1)CCNC2

bond	radicals formed	bond dissociation enthalpy (kJ/mol)
C-H	[CH]1NCCc2scnc21 + [H]	338.4
C-H	[CH]1CNCc2ncsc21 + [H]	359.2
C-H	[CH]1Cc2scnc2CN1 + [H]	386.5
N-H	c1nc2c(s1)CC[N]C2 + [H]	400.1
C-H	[c]1nc2c(s1)CCNC2 + [H]	464.9

## CCC(Cl)CCCc1ccccc1

bond	radicals formed	bond dissociation enthalpy (kJ/mol)
C-C	[CH2]CC(Cl)CC + [CH2]c1ccccc1	326.0
C-Cl	CC[CH]CCCc1ccccc1 + [Cl]	361.6
C-C	[CH2]C + Cl[CH]CCCc1ccccc1	367.6
C-H	CCC(Cl)CC[CH]c1ccccc1 + [H]	371.1
C-C	CC[CH]Cl + [CH2]CCc1ccccc1	372.4
C-C	[CH3] + [CH2]C(Cl)CCCc1ccccc1	376.2
C-C	[CH2]C(Cl)CC + [CH2]Cc1ccccc1	377.3
C-H	CC[C](Cl)CCCc1ccccc1 + [H]	400.8
C-H	CCC(Cl)[CH]CCc1ccccc1 + [H]	407.7
C-H	C[CH]C(Cl)CCCc1ccccc1 + [H]	411.2
C-H	CCC(Cl)C[CH]Cc1ccccc1 + [H]	416.4
C-H	[CH2]CC(Cl)CCCc1ccccc1 + [H]	425.6
C-C	[CH2]CCC(Cl)CC + [c]1ccccc1	431.8
C-H	CCC(Cl)CCCc1[c]cccc1 + [H]	472.0
C-H	CCC(Cl)CCCc1c[c]ccc1 + [H]	472.3
C-H	CCC(Cl)CCCc1cc[c]cc1 + [H]	472.5

## Cc1cc(Br)cc(C(=O)O)n1

bond	radicals formed	bond dissociation enthalpy (kJ/mol)
C-H	[CH2]c1cc(Br)cc(C(=O)O)n1 + [H]	382.6
C-C	Cc1cc(Br)c[c]n1 + O=[C]O	425.0
C-C	[CH3] + O=C(O)c1cc(Br)c[c]n1	428.7
C-O	Cc1cc(Br)cc([C]=O)n1 + [OH]	471.8
C-H	Cc1[c]c(Br)cc(C(=O)O)n1 + [H]	480.7
C-H	Cc1cc(Br)[c]c(C(=O)O)n1 + [H]	490.9